Computed conformers (gas phase, atoms numbered as in the SMILES, hydrogens last, from a machine-learned potential, ±0.004 eV):

C=C[C@@H](CC(=O)O)[S@](C)=O:

conformer	shape	ΔE (eV)
1	C1-C2-C3-C4 138°; C2-C3-C4-C5 60°; C3-C4-C5-O6 -93°; C4-C5-O7-H17 -11°; C2-C3-S8-C9 -37°; hydrogen bond O7-H···O10 1.76 Å	0.000
2	C1-C2-C3-C4 121°; C2-C3-C4-C5 -166°; C3-C4-C5-O6 13°; C4-C5-O7-H17 -178°; C2-C3-S8-C9 64°	0.001
3	C1-C2-C3-C4 143°; C2-C3-C4-C5 -140°; C3-C4-C5-O6 116°; C4-C5-O7-H17 -2°; C2-C3-S8-C9 -54°; hydrogen bond O7-H···O10 1.71 Å	0.022
4	C1-C2-C3-C4 119°; C2-C3-C4-C5 32°; C3-C4-C5-O6 -123°; C4-C5-O7-H17 -2°; C2-C3-S8-C9 46°; hydrogen bond O7-H···O10 1.69 Å	0.027
5	C1-C2-C3-C4 -6°; C2-C3-C4-C5 68°; C3-C4-C5-O6 -103°; C4-C5-O7-H17 -9°; C2-C3-S8-C9 -45°; hydrogen bond O7-H···O10 1.72 Å	0.032

NC(=O)c1cccc(C(=O)OCS)c1:

conformer	shape	ΔE (eV)
1	H15-N1-C2-O3 163°; N1-C2-C4-C5 166°; C7-C8-C9-O10 -177°; C8-C9-O11-C12 -179°; C9-O11-C12-S13 78°	0.000
2	H15-N1-C2-O3 9°; N1-C2-C4-C5 162°; C7-C8-C9-O10 -4°; C8-C9-O11-C12 179°; C9-O11-C12-S13 -79°	0.007
3	H15-N1-C2-O3 9°; N1-C2-C4-C5 -20°; C7-C8-C9-O10 1°; C8-C9-O11-C12 -179°; C9-O11-C12-S13 77°	0.028
4	H15-N1-C2-O3 -159°; N1-C2-C4-C5 22°; C7-C8-C9-O10 -176°; C8-C9-O11-C12 -178°; C9-O11-C12-S13 78°	0.047
5	H15-N1-C2-O3 -8°; N1-C2-C4-C5 -164°; C7-C8-C9-O10 177°; C8-C9-O11-C12 180°; C9-O11-C12-S13 -178°	0.091

C#CC[C@@](N)(O)Cc1ccco1:

conformer	shape	ΔE (eV)
1	C2-C3-C4-N5 -65°; C3-C4-N5-H16 51°; C3-C4-O6-H18 -56°; C3-C4-C7-C8 50°; C4-C7-C8-C9 80°	0.000
2	C2-C3-C4-N5 -65°; C3-C4-N5-H16 57°; C3-C4-O6-H18 -58°; C3-C4-C7-C8 173°; C4-C7-C8-C9 68°	0.008
3	C2-C3-C4-N5 175°; C3-C4-N5-H16 68°; C3-C4-O6-H18 162°; C3-C4-C7-C8 176°; C4-C7-C8-C9 -108°	0.009
4	C2-C3-C4-N5 -165°; C3-C4-N5-H16 65°; C3-C4-O6-H18 55°; C3-C4-C7-C8 -61°; C4-C7-C8-C9 -82°	0.012
5	C2-C3-C4-N5 65°; C3-C4-N5-H16 60°; C3-C4-O6-H18 79°; C3-C4-C7-C8 -54°; C4-C7-C8-C9 111°	0.013

CCc1nc2ccc(C(C)=O)cc2[nH]1:

conformer	shape	ΔE (eV)
1	C1-C2-C3-N4 22°; C7-C8-C9-C10 0°	0.000
2	C1-C2-C3-N4 100°; C7-C8-C9-C10 0°	0.007
3	C1-C2-C3-N4 89°; C7-C8-C9-C10 -180°	0.042
4	C1-C2-C3-N4 -50°; C7-C8-C9-C10 -180°	0.043

COc1ncc(O)c2cnccc12:

conformer	shape	ΔE (eV)
1	C1-O2-C3-N4 0°; C5-C6-O7-H18 -1°	0.000
2	C1-O2-C3-N4 0°; C5-C6-O7-H18 167°	0.077